**Electron affinities of radicals, calculated (isolated molecules, 298.15 K, from a machine-learned potential, ±2 kJ/mol)**

{"radical": "[CH2]C(=O)Oc1nc[nH]c1N(C)C", "anion": "[CH2-]C(=O)Oc1nc[nH]c1N(C)C", "electron_affinity_kj_per_mol": 201}
{"radical": "CC(=O)OC1=C(N(C)C)[N]C=N1", "anion": "CC(=O)Oc1nc[n-]c1N(C)C", "electron_affinity_kj_per_mol": 221}